## Geometry and vibrations (calculated, gas phase, Å, at the energy minimum)

### ClCc1cccc(Br)c1, C7H6BrCl

Frequencies (harmonic, cm-1): 21, 99, 170, 191, 272, 318, 367, 438, 510, 587, 678, 698, 736, 806, 870, 903, 925, 928, 995, 1016, 1096, 1116, 1171, 1187, 1240, 1297, 1313, 1336, 1462, 1497, 1514, 1622, 1645, 3100, 3164, 3184, 3198, 3201, 3218
Zero-point energy: 68.7 kcal/mol
Entropy at 298.15 K (vibrations below 60 cm^-1 counted as 60): 393.0 J/(mol K)
Rotational constants (GHz): 1.900, 0.433, 0.369

15
ClCc1cccc(Br)c1
H 2.748 0.665 -0.099
C -0.447 -1.796 -0.123
H -2.576 -1.763 -0.459
H 1.782 2.147 -0.234
C -1.737 0.207 -0.326
C -0.601 0.982 -0.147
H -0.672 2.060 -0.152
C 0.629 0.356 0.045
C -1.678 -1.180 -0.316
C 1.859 1.180 0.252
Br -3.402 1.059 -0.591
H -0.388 -2.875 -0.114
H 1.655 -1.519 0.211
Cl 2.126 1.512 1.997
C 0.701 -1.035 0.056

### BrCCc1cccc(Cc2ccccc2)c1, C15H15Br

Frequencies (harmonic, cm-1): 10, 17, 23, 57, 73, 80, 176, 195, 215, 265, 279, 324, 384, 410, 443, 468, 528, 556, 567, 627, 629, 684, 712, 718, 744, 762, 775, 814, 836, 859, 900, 919, 927, 942, 956, 987, 992, 993, 1005, 1018, 1019, 1050, 1062, 1097, 1106, 1139, 1172, 1175, 1188, 1197, 1199, 1231, 1235, 1267, 1291, 1312, 1337, 1343, 1351, 1358, 1366, 1473, 1483, 1485, 1492, 1500, 1525, 1533, 1632, 1637, 1652, 1657, 3036, 3058, 3081, 3098, 3108, 3155, 3168, 3169, 3170, 3170, 3176, 3186, 3196, 3199, 3208
Zero-point energy: 161.0 kcal/mol
Entropy at 298.15 K (vibrations below 60 cm^-1 counted as 60): 519.2 J/(mol K)
Rotational constants (GHz): 0.488, 0.201, 0.153

31
BrCCc1cccc(Cc2ccccc2)c1
H -1.712 -2.350 0.111
C 2.584 -1.208 1.762
C 0.219 -3.117 -0.513
H 0.763 -4.058 -0.443
Br -2.178 -4.693 -0.548
C -2.003 2.670 -1.844
C 1.017 -1.999 0.105
C -0.962 2.255 0.696
H 3.265 -1.409 2.577
H 0.037 -2.918 -1.569
C 0.839 -0.687 -0.324
H -2.402 2.829 -2.836
H -2.945 2.643 1.406
H -0.560 2.084 1.686
H 1.852 1.906 -1.183
H 2.043 -3.269 1.500
H -0.010 2.287 -2.548
H 2.935 0.911 1.793
H -3.878 3.011 -0.858
H 0.147 -0.483 -1.134
C 1.524 0.373 0.271
C 1.332 1.786 -0.230
C -1.111 -3.248 0.207
C -0.119 2.153 -0.413
C 1.897 -2.252 1.158
H 1.802 2.475 0.473
C -2.306 2.564 0.538
C -2.832 2.772 -0.735
C 2.397 0.099 1.321
H -0.980 -3.490 1.257
C -0.654 2.363 -1.681

### C#CCCc1cccc(-c2ccccc2)c1, C16H14

Frequencies (harmonic, cm-1): 22, 42, 60, 88, 111, 136, 171, 257, 282, 308, 324, 343, 404, 413, 466, 505, 515, 548, 623, 625, 638, 643, 650, 710, 717, 722, 770, 810, 837, 842, 860, 911, 920, 939, 961, 990, 993, 1003, 1005, 1015, 1019, 1040, 1050, 1075, 1101, 1114, 1173, 1182, 1191, 1202, 1219, 1246, 1298, 1322, 1325, 1346, 1354, 1360, 1378, 1457, 1481, 1489, 1495, 1519, 1542, 1622, 1637, 1651, 1658, 2175, 3044, 3051, 3088, 3104, 3168, 3175, 3179, 3181, 3184, 3189, 3197, 3200, 3207, 3464
Zero-point energy: 154.9 kcal/mol
Entropy at 298.15 K (vibrations below 60 cm^-1 counted as 60): 490.9 J/(mol K)
Rotational constants (GHz): 0.923, 0.334, 0.259

30
C#CCCc1cccc(-c2ccccc2)c1
C 0.807 -1.214 -2.876
H 1.471 -3.738 0.843
C -1.842 -0.477 3.165
C -2.498 1.825 2.950
H 0.974 -0.867 -3.896
C 1.968 -2.148 -2.492
H -3.057 2.679 3.306
C 1.420 1.129 -2.192
C 1.349 2.198 -1.308
H -0.501 -1.213 1.661
C -1.074 -0.365 2.012
C -0.179 0.956 0.093
C 1.607 -3.286 -0.108
C 0.556 2.114 -0.170
H 1.919 3.096 -1.500
H -1.705 2.872 1.257
C 0.693 -0.036 -1.950
C -1.730 1.936 1.797
H 2.042 1.199 -3.077
C -2.557 0.618 3.638
H -0.683 -1.001 -0.628
H 2.073 -2.926 -3.249
H 0.527 2.938 0.529
C 1.780 -2.777 -1.187
H -1.875 -1.417 3.698
C -1.007 0.843 1.313
C -0.104 -0.105 -0.811
H -3.153 0.532 4.535
H 2.899 -1.579 -2.481
H -0.122 -1.785 -2.870

### C#CCCc1cccc(C#N)c1, C11H9N

Frequencies (harmonic, cm-1): 28, 54, 121, 137, 153, 177, 291, 322, 356, 386, 461, 466, 511, 550, 561, 636, 649, 659, 706, 719, 807, 839, 872, 914, 936, 975, 999, 1006, 1018, 1047, 1114, 1174, 1185, 1193, 1245, 1269, 1317, 1346, 1356, 1377, 1467, 1483, 1497, 1522, 1632, 1654, 2177, 2281, 3047, 3055, 3091, 3108, 3173, 3200, 3201, 3216, 3462
Zero-point energy: 103.2 kcal/mol
Entropy at 298.15 K (vibrations below 60 cm^-1 counted as 60): 432.1 J/(mol K)
Rotational constants (GHz): 1.350, 0.689, 0.507

21
C#CCCc1cccc(C#N)c1
H 0.725 0.650 3.405
H 1.126 1.940 1.342
H -0.166 2.483 -2.508
C -1.451 0.912 -2.008
C 0.124 -1.768 1.121
C 0.254 -1.165 2.372
C 0.906 1.113 -1.228
H 0.076 -1.742 3.267
H 0.241 -1.523 -1.008
C -0.380 1.840 -1.654
N -0.550 -4.267 0.957
C -0.248 -3.151 1.031
C 0.712 0.302 0.022
H 1.684 1.859 -1.063
C 0.841 0.897 1.278
C 0.352 -1.039 -0.047
H -3.070 -0.581 -2.543
C -2.308 0.113 -2.293
H 1.235 0.469 -2.043
H -0.719 2.485 -0.842
C 0.616 0.173 2.442

### C#CCCc1cccc(C=O)c1, C11H10O

Frequencies (harmonic, cm-1): 24, 63, 114, 118, 152, 203, 234, 298, 328, 369, 442, 446, 505, 516, 607, 643, 654, 658, 707, 740, 798, 837, 908, 932, 936, 969, 999, 1016, 1022, 1023, 1044, 1114, 1168, 1183, 1191, 1245, 1269, 1320, 1348, 1361, 1376, 1419, 1482, 1485, 1496, 1521, 1637, 1654, 1755, 2175, 2930, 3047, 3054, 3091, 3107, 3175, 3180, 3185, 3205, 3463
Zero-point energy: 110.0 kcal/mol
Entropy at 298.15 K (vibrations below 60 cm^-1 counted as 60): 436.5 J/(mol K)
Rotational constants (GHz): 1.639, 0.567, 0.485

22
C#CCCc1cccc(C=O)c1
H 2.364 -0.332 -1.168
C 2.425 1.156 1.109
H 1.367 0.773 -2.108
H 3.051 0.458 3.173
C 2.020 1.577 -0.230
H 2.858 2.079 -0.714
C -3.421 0.238 -0.666
H -4.273 -0.291 -0.201
C 1.557 0.398 -1.102
H 1.367 -1.767 0.532
H -0.667 -2.794 1.476
O -3.607 1.197 -1.380
C -0.938 0.260 -0.871
C -1.999 -1.416 0.508
H -2.899 -1.858 0.915
C -0.750 -1.940 0.820
C 2.760 0.778 2.204
H -1.045 1.114 -1.530
C 0.395 -1.362 0.286
C 0.315 -0.255 -0.565
C -2.092 -0.316 -0.339
H 1.211 2.305 -0.148

### C#CCCc1cccc(OC(C)=O)c1, C12H12O2

Frequencies (harmonic, cm-1): 26, 31, 57, 66, 71, 90, 114, 170, 266, 277, 302, 329, 348, 431, 444, 468, 536, 567, 595, 625, 644, 651, 691, 706, 761, 771, 812, 884, 900, 929, 958, 974, 990, 1020, 1023, 1037, 1043, 1071, 1104, 1176, 1177, 1184, 1251, 1269, 1297, 1305, 1331, 1341, 1379, 1409, 1479, 1480, 1483, 1488, 1503, 1528, 1641, 1659, 1821, 2175, 3045, 3058, 3067, 3083, 3110, 3143, 3176, 3184, 3193, 3198, 3214, 3465
Zero-point energy: 130.2 kcal/mol
Entropy at 298.15 K (vibrations below 60 cm^-1 counted as 60): 502.2 J/(mol K)
Rotational constants (GHz): 1.104, 0.360, 0.287

26
C#CCCc1cccc(OC(C)=O)c1
H 1.578 -1.876 0.478
C 0.676 2.673 -0.435
H 0.503 -0.796 2.462
C -0.493 2.291 -1.082
C 2.789 -2.222 2.154
H 2.150 2.159 1.037
C -1.084 1.089 -0.732
C -2.335 -0.398 -2.066
C 0.635 0.648 0.887
H 1.149 3.610 -0.694
H -3.708 -1.465 -3.276
C -0.541 0.269 0.244
H -4.408 -0.758 -1.801
C 3.281 -2.957 2.973
C 1.238 1.856 0.538
C -3.710 -0.601 -2.622
O -2.289 0.760 -1.348
H -4.030 0.287 -3.161
O -1.398 -1.131 -2.211
H 3.722 -3.611 3.683
H 1.868 0.299 2.602
H 2.944 -0.792 0.630
H -1.027 -0.664 0.494
C 1.270 -0.272 1.892
H -0.951 2.910 -1.841
C 2.169 -1.307 1.198